**Deprotonation enthalpies of C#CCCSSCc1ccc(OC)cc1, computed (isolated molecules, 298.15 K, machine-learned potential, ±0.6 kcal/mol)**

ion formed: atom; deprotonation enthalpy (kcal/mol)
[C-]#CCCSSCc1ccc(OC)cc1: C; 369.5